## Torsional profiles of N#Cc1ccc(CCBr)cc1 (computed, gas phase, the rest relaxed at each angle, atoms numbered as in the SMILES, hydrogens last, ±0.4 kJ/mol)

{"c5_c6_c7_c8_angle_degrees": 0, "energy_kj_per_mol": 6.7}
{"c5_c6_c7_c8_angle_degrees": 30, "energy_kj_per_mol": 6.3}
{"c5_c6_c7_c8_angle_degrees": 60, "energy_kj_per_mol": 2.1}
{"c5_c6_c7_c8_angle_degrees": 90, "energy_kj_per_mol": 0.0}
{"c5_c6_c7_c8_angle_degrees": 120, "energy_kj_per_mol": 2.2}
{"c5_c6_c7_c8_angle_degrees": 150, "energy_kj_per_mol": 6.3}
{"c5_c6_c7_c8_angle_degrees": 180, "energy_kj_per_mol": 6.7}
{"c5_c6_c7_c8_angle_degrees": 210, "energy_kj_per_mol": 6.3}
{"c5_c6_c7_c8_angle_degrees": 240, "energy_kj_per_mol": 2.2}
{"c5_c6_c7_c8_angle_degrees": 270, "energy_kj_per_mol": 0.0}
{"c5_c6_c7_c8_angle_degrees": 300, "energy_kj_per_mol": 2.1}
{"c5_c6_c7_c8_angle_degrees": 330, "energy_kj_per_mol": 6.3}